Enthalpies of homolysis (calculated, isolated molecules, 298.15 K, ±0.02 eV)

C#Cc1ccc(C(C)(C)C)s1:

bond,radicals formed,enthalpy of homolysis (eV)
C-C,[C]#C + CC(C)(C)c1cc[c]s1,6.262
C-C,C#Cc1cc[c]s1 + C[C](C)C,4.557
C-C,C#Cc1ccc([C](C)C)s1 + [CH3],3.102
C-H,[C]#Cc1ccc(C(C)(C)C)s1 + [H],5.415
C-H,C#Cc1[c]cc(C(C)(C)C)s1 + [H],5.039
C-H,C#Cc1c[c]c(C(C)(C)C)s1 + [H],4.985
C-H,C#Cc1ccc(C([CH2])(C)C)s1 + [H],4.450

C#Cc1ccc(S)s1:

bond,radicals formed,enthalpy of homolysis (eV)
C-C,[C]#C + Sc1cc[c]s1,6.218
C-S,C#Cc1cc[c]s1 + [SH],3.971
C-H,[C]#Cc1ccc(S)s1 + [H],5.421
C-H,C#Cc1[c]cc(S)s1 + [H],5.046
C-H,C#Cc1c[c]c(S)s1 + [H],5.051
S-H,C#Cc1ccc([S])s1 + [H],3.199

C#Cc1ccc([N+](=O)[O-])s1:

bond,radicals formed,enthalpy of homolysis (eV)
C-C,[C]#C + O=[N+]([O-])c1cc[c]s1,6.226
C-H,[C]#Cc1ccc([N+](=O)[O-])s1 + [H],5.634
C-H,C#Cc1[c]cc([N+](=O)[O-])s1 + [H],5.080
C-H,C#Cc1c[c]c([N+](=O)[O-])s1 + [H],5.147
C-N,C#Cc1cc[c]s1 + O=[N+][O-],3.194

C=Cc1ccc(Br)s1:

bond,radicals formed,enthalpy of homolysis (eV)
C-C,[CH]=C + Brc1cc[c]s1,5.292
C-Br,C=Cc1cc[c]s1 + [Br],3.628
C-H,[CH]=Cc1ccc(Br)s1 + [H],4.845
C-H,C=[C]c1ccc(Br)s1 + [H],4.409
C-H,C=Cc1[c]cc(Br)s1 + [H],5.008
C-H,C=Cc1c[c]c(Br)s1 + [H],5.069